# Isomers of C8H13NO3 (computed, isolated molecules, 298.15 K, ±0.9 kJ/mol)

| isomer | enthalpy above the lowest of these (kJ/mol) |
| --- | --- |
| C=C[C@H](CO)N/C=C\CC(=O)O | 0.0 |
| C=C[C@H](CO)N/C=C/CC(=O)O | 7.7 |